**Proton affinities, computed (isolated molecules, 298.15 K, ±0.02 eV)**

**FC(F)C1NC1C(F)F**

| ion formed | atom | proton affinity (eV) |
| --- | --- | --- |
| FC(F)C1[NH2+]C1C(F)F | N | 8.860 |

**NS(=O)(=O)CCCl**

| ion formed | atom | proton affinity (eV) |
| --- | --- | --- |
| NS(=O)(=[OH+])CCCl | O | 8.272 |

**CN(C)N1CCC(C#N)C1**

| ion formed | atom | proton affinity (eV) |
| --- | --- | --- |
| C[NH+](C)N1CCC(C#N)C1 | N | 9.637 |
| CN(C)[NH+]1CCC(C#N)C1 | N | 9.623 |
| CN(C)N1CCC(C#[NH+])C1 | N | 8.509 |